# Geometry and vibrations, computed (gas phase, Å, at the energy minimum)

## CC(=O)N[C@H]1C=C[C@H](P(C)C)C=C1, C10H16NOP

Harmonic vibrations (cm^-1): 18, 26, 48, 61, 71, 114, 161, 181, 204, 208, 234, 250, 304, 345, 377, 401, 452, 475, 495, 577, 583, 624, 638, 683, 710, 729, 754, 790, 833, 883, 892, 909, 920, 966, 974, 990, 995, 1001, 1014, 1031, 1059, 1118, 1128, 1166, 1183, 1218, 1260, 1313, 1327, 1337, 1348, 1364, 1405, 1407, 1440, 1464, 1468, 1479, 1480, 1482, 1494, 1536, 1674, 1721, 1744, 3018, 3029, 3031, 3047, 3057, 3118, 3120, 3122, 3128, 3138, 3153, 3160, 3162, 3180, 3182, 3636
Zero-point energy: 638.9 kJ/mol
Entropy at 298.15 K (vibrations below 60 cm^-1 counted as 60): 515.8 J/(mol K)
Rotational constants (GHz): 1.816, 0.315, 0.308

29
C10H16NOP
H -1.7737 0.7834 2.1902
H 1.8569 -0.4631 0.5800
P -1.5766 2.6973 0.7834
H -0.0143 -2.9214 -0.1102
H 1.9354 -4.6919 -2.2936
C 0.1267 -0.8929 -0.7152
C 0.1634 0.5242 1.3435
C -1.3614 -0.7128 -0.6836
H -3.0674 0.1594 0.1593
H -1.9274 -1.2623 -1.4257
H 0.5394 -0.4840 -1.6411
C -0.5315 2.8546 -0.7147
H 0.9961 -4.7930 -0.7890
H 0.5638 3.2403 1.9002
C 1.7922 -4.2618 -1.3062
H 0.4808 2.4818 -0.5554
H -0.4855 3.9079 -0.9909
H 0.7120 0.9331 2.1826
C 1.5163 -2.7863 -1.4605
O 2.2099 -2.0687 -2.1598
C 0.8020 -0.2479 0.4620
C -1.2757 0.8921 1.2210
H 2.7209 -4.3823 -0.7518
C -1.9889 0.0663 0.1992
H -0.5641 4.6049 1.8633
H -0.9900 2.3106 -1.5392
N 0.4418 -2.3157 -0.7696
C -0.4821 3.5278 2.0053
H -0.8191 3.3003 3.0166

## CC(=O)N[C@H]1C=C[C@@H]([N+](=O)[O-])C=C1, C8H10N2O3

Harmonic vibrations (cm^-1): 17, 38, 42, 49, 90, 125, 197, 226, 296, 326, 373, 418, 479, 514, 541, 571, 589, 630, 649, 713, 729, 777, 820, 885, 906, 922, 970, 997, 1001, 1006, 1023, 1034, 1060, 1125, 1131, 1187, 1213, 1264, 1283, 1336, 1372, 1381, 1392, 1406, 1417, 1442, 1480, 1494, 1535, 1615, 1690, 1729, 1744, 3059, 3085, 3127, 3139, 3157, 3177, 3178, 3196, 3198, 3605
Zero-point energy: 473.5 kJ/mol
Entropy at 298.15 K (vibrations below 60 cm^-1 counted as 60): 469.2 J/(mol K)
Rotational constants (GHz): 1.607, 0.485, 0.438

23
C8H10N2O3
C 0.3519 -2.0290 -1.1317
C -1.0281 3.3996 -0.0521
H -1.1243 3.7196 0.9838
H -0.9778 0.8423 -0.2777
C 0.7838 -0.8028 -1.4148
H -1.9408 2.8911 -0.3538
N -1.4244 -2.4085 0.5131
C 1.0384 0.2296 -0.3597
H 0.1405 -2.7426 -1.9163
H 0.7815 -1.9762 2.3174
H 0.3243 -3.5111 0.4303
H -0.8815 4.2859 -0.6628
C 0.7269 -1.5876 1.3097
H 0.9299 -0.4976 -2.4425
O -1.9628 -3.4295 0.9026
C 1.1587 -0.3640 1.0138
O -1.9875 -1.3447 0.3119
H 1.5794 0.2729 1.7810
N -0.0440 1.2058 -0.3851
O 1.3262 2.9812 -0.0819
C 0.0924 -2.4617 0.2748
C 0.1975 2.5298 -0.1690
H 1.9397 0.7972 -0.5913

## CC(=O)N[C@H]1C=C[C@@H]([Si](C)(C)C)C=C1, C11H19NOSi

Harmonic vibrations (cm^-1): 14, 39, 47, 54, 81, 106, 128, 152, 153, 174, 180, 200, 209, 215, 259, 263, 287, 332, 404, 465, 503, 517, 551, 578, 620, 627, 645, 682, 692, 703, 710, 741, 758, 768, 811, 864, 869, 875, 885, 918, 973, 996, 997, 998, 1009, 1027, 1059, 1110, 1112, 1117, 1182, 1216, 1264, 1279, 1288, 1294, 1334, 1351, 1377, 1405, 1412, 1440, 1457, 1462, 1465, 1469, 1473, 1480, 1482, 1494, 1536, 1671, 1714, 1742, 3005, 3022, 3028, 3028, 3056, 3072, 3106, 3108, 3110, 3110, 3114, 3115, 3138, 3151, 3153, 3155, 3178, 3181, 3632
Zero-point energy: 731.1 kJ/mol
Entropy at 298.15 K (vibrations below 60 cm^-1 counted as 60): 560.1 J/(mol K)
Rotational constants (GHz): 1.142, 0.327, 0.310

33
C11H19NOSi
H 1.9758 -1.1288 1.6350
H -0.2492 -2.2056 1.9470
C -2.6276 -0.1770 2.5305
C -0.8191 1.5448 0.7663
C 0.7876 -1.1801 -1.6303
C 1.3394 1.8859 -3.8227
H -2.6905 -1.0288 3.2093
H 1.2202 1.8685 -4.9027
O 2.2847 -0.3085 -3.8399
H 2.2559 2.4273 -3.5961
H -0.2239 1.4298 4.0176
H -1.1860 2.4698 1.2136
H -1.2394 -1.9299 -2.0832
H -3.2663 -0.3840 1.6712
Si -0.8652 0.1461 2.0036
H 1.2354 -1.8334 -2.3803
C 0.1827 0.5651 3.4910
C -0.5807 -1.6711 -1.2637
H 0.1996 1.7229 0.4177
H 0.2164 -0.2665 4.1966
C 1.6966 -1.0951 -0.4371
H 0.1382 0.8303 -1.8437
H -1.4506 1.3191 -0.0951
H 0.4965 2.4048 -3.3710
C 1.2648 -1.2111 0.8214
C -0.1685 -1.4237 1.1824
H -2.0081 -2.1428 0.1887
H 2.7445 -0.9185 -0.6442
H -3.0397 0.6903 3.0485
C 1.4911 0.4661 -3.3333
N 0.6811 0.1166 -2.2981
H 1.2069 0.8034 3.2023
C -1.0025 -1.7859 -0.0014

## CC(=O)N[C@H]1C=C[C@H]([Si](C)(C)C)C=C1, C11H19NOSi

Harmonic vibrations (cm^-1): 22, 25, 44, 53, 67, 100, 129, 138, 153, 156, 177, 188, 198, 213, 238, 257, 336, 372, 386, 454, 475, 496, 563, 584, 614, 633, 644, 679, 689, 700, 709, 745, 749, 768, 811, 864, 865, 876, 897, 920, 969, 986, 994, 995, 1008, 1025, 1059, 1108, 1114, 1130, 1180, 1216, 1261, 1287, 1288, 1294, 1332, 1343, 1360, 1402, 1405, 1439, 1456, 1461, 1462, 1468, 1472, 1478, 1479, 1495, 1535, 1667, 1716, 1744, 3011, 3026, 3027, 3029, 3042, 3055, 3107, 3109, 3112, 3113, 3114, 3116, 3132, 3155, 3157, 3159, 3177, 3182, 3632
Zero-point energy: 730.1 kJ/mol
Entropy at 298.15 K (vibrations below 60 cm^-1 counted as 60): 565.0 J/(mol K)
Rotational constants (GHz): 1.504, 0.274, 0.266

33
C11H19NOSi
C 3.0825 2.5018 0.6937
H -2.4162 -3.3966 -1.5484
H 2.4590 -1.0963 -0.3667
H -0.4386 -1.8250 1.8694
H -1.3505 -0.3308 2.0865
H 2.8338 1.5553 -1.0999
C -0.8755 0.8858 -0.7455
H 3.7392 4.3155 -0.1949
C -0.8879 -0.5585 -1.1250
N 2.5764 1.5427 -0.1284
H -1.7583 1.4702 -0.9765
C 1.4137 0.7461 0.2499
H -1.3043 -0.6821 -2.1313
H 1.4884 0.6419 1.3353
H -4.1371 -0.7976 -1.1331
C -3.7713 -0.7676 -0.1055
H -3.7767 0.2722 0.2236
Si -2.0640 -1.5128 0.0326
H 0.0882 2.5074 0.1890
O 2.6840 2.6628 1.8344
H 4.9235 3.5456 0.8550
C 0.1398 1.4655 -0.1007
H -2.8079 -3.8713 0.1021
C 1.5002 -0.5953 -0.4167
C -2.1046 -3.3014 -0.5070
C 0.4742 -1.1636 -1.0558
H -1.1243 -3.7683 -0.4044
H -4.4818 -1.3153 0.5156
C 4.1712 3.3586 0.0948
H 0.6141 -2.1342 -1.5168
H -2.0952 -1.8837 2.4747
H 4.6338 2.9033 -0.7783
C -1.4275 -1.3742 1.7783

## CC(=O)N[C@H]1C=C[C@H](c2ccc(C)cc2)C=C1, C15H17NO

Harmonic vibrations (cm^-1): 18, 21, 28, 34, 45, 56, 91, 106, 180, 196, 216, 304, 334, 341, 379, 389, 413, 451, 474, 491, 528, 544, 577, 611, 638, 646, 653, 728, 729, 767, 807, 832, 852, 873, 892, 924, 960, 972, 984, 987, 994, 1004, 1010, 1016, 1032, 1040, 1059, 1065, 1120, 1128, 1129, 1182, 1201, 1216, 1220, 1240, 1259, 1262, 1329, 1341, 1350, 1354, 1373, 1405, 1408, 1418, 1439, 1447, 1480, 1494, 1497, 1502, 1534, 1552, 1624, 1663, 1684, 1728, 1744, 3007, 3038, 3055, 3057, 3105, 3127, 3139, 3153, 3156, 3159, 3163, 3167, 3177, 3180, 3180, 3183, 3634
Zero-point energy: 749.4 kJ/mol
Entropy at 298.15 K (vibrations below 60 cm^-1 counted as 60): 549.5 J/(mol K)
Rotational constants (GHz): 1.639, 0.177, 0.171

34
C15H17NO
O -1.9893 -4.5005 -0.0969
H 0.0410 -5.7088 2.1818
C -0.2905 2.8651 -1.8933
H -0.9071 5.8113 -1.9910
H -0.9618 -6.6438 1.0518
C 1.0728 -1.7765 -0.2240
C -0.2879 -2.2994 0.1172
H 1.5941 2.9532 1.4614
H -0.5629 0.7719 -1.5137
C -1.1019 -1.3167 0.9073
H 2.5005 -0.2481 -0.1649
C 0.9159 4.0878 -0.2295
C 1.0606 2.9227 0.5192
C 1.5058 -0.5648 0.1249
H -1.7242 -5.7371 2.3503
H 0.0442 5.1348 -3.3062
H -2.0910 -1.6483 1.1978
N -0.1571 -3.5604 0.8406
C -0.6628 -0.1088 1.2596
C 0.0453 5.3400 -2.2371
C 0.2359 4.0781 -1.4439
H -0.8176 2.8330 -2.8384
H 0.4793 -3.5879 1.6180
C -0.1474 1.7029 -1.1491
C 0.6811 0.4400 0.8766
C 0.5298 1.7185 0.0703
H -0.8297 -2.5619 -0.7942
H 1.3388 5.0147 0.1367
H 0.8349 6.0591 -2.0273
H 1.2188 0.7099 1.7923
H 1.7176 -2.4448 -0.7813
H -1.3039 0.5494 1.8334
C -1.0800 -4.5532 0.7130
C -0.9010 -5.7314 1.6385

## CC(=O)N[C@H]1C=C[C@@H](c2ccccc2)C=C1, C14H15NO

Harmonic vibrations (cm^-1): 16, 20, 33, 47, 81, 101, 122, 198, 253, 270, 302, 328, 389, 410, 439, 463, 505, 549, 556, 580, 619, 628, 631, 675, 710, 743, 755, 775, 857, 871, 897, 924, 927, 971, 986, 987, 1000, 1005, 1006, 1014, 1020, 1035, 1050, 1060, 1098, 1116, 1128, 1172, 1183, 1197, 1216, 1221, 1260, 1260, 1337, 1341, 1350, 1365, 1374, 1405, 1409, 1442, 1480, 1488, 1494, 1529, 1533, 1633, 1651, 1685, 1730, 1744, 3005, 3054, 3057, 3140, 3152, 3157, 3160, 3170, 3171, 3177, 3183, 3186, 3195, 3207, 3636
Zero-point energy: 677.7 kJ/mol
Entropy at 298.15 K (vibrations below 60 cm^-1 counted as 60): 509.5 J/(mol K)
Rotational constants (GHz): 1.279, 0.251, 0.230

31
C14H15NO
C 1.6293 0.6618 -0.8493
C -3.4290 -0.2433 -0.4040
C 2.1574 -0.0504 0.3619
H 2.2946 -3.9868 -0.3316
C 3.1684 -3.5322 -0.7930
C -4.4216 0.7118 -0.1998
H 1.6588 -0.2846 2.4947
O 4.2809 -1.4160 -0.8125
H -5.4611 0.4534 -0.3428
C -2.7276 2.3271 0.3711
C 3.2912 -2.0565 -0.5034
C -0.2666 1.7224 0.3943
H 1.3853 -2.0265 0.2416
H -3.6977 -1.2455 -0.7075
C 0.2627 0.9986 1.5997
C 1.3375 0.2108 1.5866
H -0.2260 2.7982 0.5987
C -4.0680 1.9980 0.1868
H 3.1157 -3.6685 -1.8713
H 3.1923 0.2559 0.5302
N 2.2278 -1.4905 0.1293
H 4.0670 -4.0296 -0.4380
C -2.0937 0.0892 -0.2194
H 0.2170 1.9168 -1.7498
H -1.3213 -0.6516 -0.3830
H -0.2873 1.1386 2.5226
C 0.5511 1.4446 -0.8338
H 2.1794 0.4998 -1.7676
C -1.7291 1.3780 0.1719
H -4.8322 2.7461 0.3452
H -2.4555 3.3309 0.6723